Computed conformers of COC(=O)c1ncccc1C(C)C (isolated molecules, atoms numbered as in the SMILES, hydrogens last, ±0.1 kcal/mol)

conformer,shape,ΔE (kcal/mol)
1,C1-O2-C3-O4 3°; O2-C3-C5-N6 41°; C9-C10-C11-C12 82°,0.00
2,C1-O2-C3-O4 -1°; O2-C3-C5-N6 -98°; C9-C10-C11-C12 70°,1.20